# Electron affinities of radicals, computed (gas phase, 298.15 K, ±2 kJ/mol)

radical,anion,electron affinity (kJ/mol)
[NH]C(=O)Cc1ccco1,[NH-]C(=O)Cc1ccco1,296
NC(=O)[CH]c1ccco1,NC(=O)[CH-]c1ccco1,155
[CH2]C(=O)c1cccc(Br)c1Cl,[CH2-]C(=O)c1cccc(Br)c1Cl,221